## Tautomeric equilibria (computed, gas phase, 298.15 K, ±3 kJ/mol)

tautomer A: tautomer B, ΔH (A to B) (kJ/mol), ΔG (A to B) (kJ/mol)
O=C(O)c1ccc2c(-c3ccccc3)c[nH]c2c1: O=C(O)C1C=CC2=C(c3ccccc3)C=NC2=C1, 150, 149
O=C(O)c1ccc2c(-c3ccccc3)c[nH]c2c1: OC(O)=c1ccc2c(c1)N=CC=2c1ccccc1, 175, 174
O=C(O)c1ccc2c(-c3ccccc3)c[nH]c2c1: O=C(O)c1ccc2c(c1)N=CC2c1ccccc1, 58, 58
O=C(O)c1ccc2c(C(=O)O)c[nH]c2c1: O=C(O)C1=C2C=CC(C(=O)O)C=C2N=C1, 160, 159
O=C(O)c1ccc2c(C(=O)O)c[nH]c2c1: O=C(O)c1ccc2c(c1)N=CC2C(=O)O, 76, 75
O=C(O)c1ccc2c(C(=O)O)c[nH]c2c1: O=C(O)c1ccc2c(c1)N=CC2=C(O)O, 122, 121
O=C(O)c1ccc2c(C(=O)O)c[nH]c2c1: O=C(O)C1=c2ccc(=C(O)O)cc2N=C1, 176, 175
O=C(O)c1ccc2c(C(F)(F)F)c[nH]c2c1: O=C(O)C1C=CC2=C(C(F)(F)F)C=NC2=C1, 160, 159
O=C(O)c1ccc2c(C(F)(F)F)c[nH]c2c1: OC(O)=c1ccc2c(c1)N=CC=2C(F)(F)F, 177, 177
O=C(O)c1ccc2c(C(F)(F)F)c[nH]c2c1: O=C(O)c1ccc2c(c1)N=CC2C(F)(F)F, 52, 53
O=C(O)c1ccc2c(C3CC3)c[nH]c2c1: O=C(O)c1ccc2c(c1)N=CC2C1CC1, 50, 50
O=C(O)c1ccc2c(C3CC3)c[nH]c2c1: O=C(O)C1C=CC2=C(C3CC3)C=NC2=C1, 152, 152
O=C(O)c1ccc2c(C3CC3)c[nH]c2c1: OC(O)=c1ccc2c(c1)N=CC=2C1CC1, 180, 179